Computed reaction enthalpies from bond strengths (isolated molecules, 298.15 K, bond dissociation enthalpies in kcal/mol, ±0.6 kcal/mol):

CCN1CCC(NC(C)=O)CC1=O + O → CC(=O)NC1CCN(O)C(=O)C1 + CC: ΔH 39.3 kcal/mol
  broken: N-C in CCN1CCC(NC(C)=O)CC1=O 92.5, O-H in O 118.6
  formed: N-O in CC(=O)NC1CCN(O)C(=O)C1 70.8, C-H in CC 101.0